**Heats of reaction (computed, isolated molecules, 298.15 K, from a machine-learned potential, ±1 kcal/mol)**

| reaction | type | reaction enthalpy (kcal/mol) | ΔG (kcal/mol) |
| --- | --- | --- | --- |
| CC(c1cc(CO)c(C#N)c([N+](=O)[O-])n1)C(N)O + ClCl -> CC(c1cc(C(O)Cl)c(C#N)c([N+](=O)[O-])n1)C(N)O + Cl | chlorination of a saturated carbon | -30.0 | -29.2 |
| CC(c1cc(CO)c(C#N)c([N+](=O)[O-])n1)C(N)O + 3 [H][H] -> CC(c1cc(CO)c(C#N)c(N)n1)C(N)O + 2 O | reduction of the nitro group with hydrogen | -125.1 | -122.0 |
| CC(c1cc(CO)c(C#N)c([N+](=O)[O-])n1)C(N)O + ClCl -> CC(c1nc([N+](=O)[O-])c(C#N)c(CO)c1Cl)C(N)O + Cl | chlorination of the aromatic ring | -25.0 | -23.9 |
| CC(c1cc(CO)c(C#N)c([N+](=O)[O-])n1)C(N)O + C -> CO + Cc1cc(C(C)C(N)O)nc([N+](=O)[O-])c1C#N | exchange of groups with methane | 3.9 | 1.2 |
| CC(c1cc(CO)c(C#N)c([N+](=O)[O-])n1)C(N)O + O -> CC(c1cc(CO)c(C(N)=O)c([N+](=O)[O-])n1)C(N)O | addition of water to the C≡N bond | -21.8 | -9.5 |
| CC(c1cc(CO)c(C#N)c([N+](=O)[O-])n1)C(N)O + O[N+](=O)[O-] -> CC(c1nc([N+](=O)[O-])c(C#N)c(CO)c1[N+](=O)[O-])C(N)O + O | nitration of the aromatic ring with nitric acid | -19.5 | -18.2 |
| CC(c1cc(CO)c(C#N)c([N+](=O)[O-])n1)C(N)O -> CC(C(N)=O)c1cc(CO)c(C#N)c([N+](=O)[O-])n1 + [H][H] | loss of hydrogen from the alcohol | 1.5 | -7.5 |
| CC(c1cc(CO)c(C#N)c([N+](=O)[O-])n1)C(N)O -> CC(c1cc(C=O)c(C#N)c([N+](=O)[O-])n1)C(N)O + [H][H] | loss of hydrogen from the alcohol | 19.9 | 11.0 |